**Conformers (computed, isolated molecules, atoms numbered as in the SMILES, hydrogens last, ±0.4 kJ/mol)**

NN[C@]1(NC(=O)c2cccnn2)OCCCS1:

| conformer | shape | energy above the lowest (kJ/mol) |
| --- | --- | --- |
| 1 | H18-N1-N2-C3 148°; N1-N2-C3-N4 52°; N2-C3-N4-C5 33°; C3-N4-C5-O6 -3°; N4-C5-C7-C8 180°; N2 on C3 axial; N4 on C3 equatorial | 0.00 |
| 2 | H18-N1-N2-C3 -158°; N1-N2-C3-N4 54°; N2-C3-N4-C5 152°; C3-N4-C5-O6 5°; N4-C5-C7-C8 178°; N2 on C3 equatorial; N4 on C3 axial | 10.61 |
| 3 | H18-N1-N2-C3 79°; N1-N2-C3-N4 46°; N2-C3-N4-C5 59°; C3-N4-C5-O6 -9°; N4-C5-C7-C8 177° | 11.24 |
| 4 | H18-N1-N2-C3 -79°; N1-N2-C3-N4 -59°; N2-C3-N4-C5 -53°; C3-N4-C5-O6 11°; N4-C5-C7-C8 -177°; hydrogen bond N2-H···O6 2.18 Å | 15.96 |
| 5 | H18-N1-N2-C3 34°; N1-N2-C3-N4 -62°; N2-C3-N4-C5 -54°; C3-N4-C5-O6 9°; N4-C5-C7-C8 -177°; hydrogen bond N2-H···O6 2.19 Å | 16.54 |

NN[C@]1(NC(=O)n2ccnc2)CCCSC1:

| conformer | shape | energy above the lowest (kJ/mol) |
| --- | --- | --- |
| 1 | H17-N1-N2-C3 -152°; N1-N2-C3-N4 -52°; N2-C3-N4-C5 -51°; C3-N4-C5-O6 6°; N4-C5-N7-C8 -6°; N2 on C3 equatorial; N4 on C3 axial; hydrogen bond N2-H···O6 2.27 Å | 0.00 |
| 2 | H17-N1-N2-C3 32°; N1-N2-C3-N4 -51°; N2-C3-N4-C5 -61°; C3-N4-C5-O6 9°; N4-C5-N7-C8 -5°; N2 on C3 equatorial; N4 on C3 axial | 7.13 |
| 3 | H17-N1-N2-C3 -155°; N1-N2-C3-N4 65°; N2-C3-N4-C5 177°; C3-N4-C5-O6 -8°; N4-C5-N7-C8 -170°; N2 on C3 axial; N4 on C3 equatorial | 16.54 |
| 4 | H17-N1-N2-C3 -146°; N1-N2-C3-N4 -54°; N2-C3-N4-C5 -50°; C3-N4-C5-O6 -5°; N4-C5-N7-C8 -168°; N2 on C3 axial; N4 on C3 equatorial; hydrogen bond N2-H···O6 2.30 Å | 19.30 |
| 5 | H17-N1-N2-C3 90°; N1-N2-C3-N4 -57°; N2-C3-N4-C5 -55°; C3-N4-C5-O6 8°; N4-C5-N7-C8 -7°; hydrogen bond N2-H···O6 2.22 Å | 26.51 |